# Computed conformers of FC(F)(F)c1ccc(CC[C@@H](S)Cl)cc1 (gas phase, atoms numbered as in the SMILES, hydrogens last, machine-learned potential, ±0.1 kcal/mol)

conformer	shape	energy above the lowest (kcal/mol)
1	F1-C2-C5-C6 -149°; C7-C8-C9-C10 103°; C8-C9-C10-C11 -59°; C9-C10-C11-S12 176°; C10-C11-S12-H23 -174°	0.00
2	F1-C2-C5-C6 150°; C7-C8-C9-C10 105°; C8-C9-C10-C11 -58°; C9-C10-C11-S12 174°; C10-C11-S12-H23 55°	0.03
3	F1-C2-C5-C6 152°; C7-C8-C9-C10 73°; C8-C9-C10-C11 59°; C9-C10-C11-S12 62°; C10-C11-S12-H23 55°	0.46
4	F1-C2-C5-C6 78°; C7-C8-C9-C10 72°; C8-C9-C10-C11 58°; C9-C10-C11-S12 64°; C10-C11-S12-H23 -176°	0.50
5	F1-C2-C5-C6 89°; C7-C8-C9-C10 93°; C8-C9-C10-C11 -179°; C9-C10-C11-S12 174°; C10-C11-S12-H23 -178°	1.04